## Calculated proton affinities (isolated molecules, 298.15 K, machine-learned potential, ±0.4 kcal/mol)

### CC(=O)c1ccc(C)o1

ion formed: atom, proton affinity (kcal/mol)
- CC(=[OH+])c1ccc(C)o1: O, 213.3

### C=CC1CCNC1

- C=CC1CC[NH2+]C1: N, 228.5

### NC(=O)c1ncon1

- NC(=[OH+])c1ncon1: O, 203.7
- NC(=O)c1noc[nH+]1: N, 199.5
- NC(=O)c1nco[nH+]1: N, 193.2

### CC(=O)C(O)CF

- CC(=[OH+])C(O)CF: O, 195.4

### C#CC1CCN(Br)C1

- C#CC1CC[NH+](Br)C1: N, 215.3

### CC(=O)N1CC1C

- CC(=[OH+])N1CC1C: O, 212.3